## Calculated conformers (gas phase, atoms numbered as in the SMILES, hydrogens last, ±0.004 eV)

### C#CC[C@@H]1CC[C@H](C(=O)O)C1=O

| conformer | shape | energy above the lowest (eV) |
| --- | --- | --- |
| 1 | C2-C3-C4-C5 57°; C6-C7-C8-O9 17°; C7-C8-O10-H22 12°; hydrogen bond O10-H···O12 1.94 Å | 0.000 |
| 2 | C2-C3-C4-C5 -64°; C6-C7-C8-O9 17°; C7-C8-O10-H22 12°; hydrogen bond O10-H···O12 1.91 Å | 0.003 |
| 3 | C2-C3-C4-C5 -65°; C6-C7-C8-O9 -39°; C7-C8-O10-H22 176° | 0.039 |
| 4 | C2-C3-C4-C5 -64°; C6-C7-C8-O9 -77°; C7-C8-O10-H22 -178° | 0.039 |
| 5 | C2-C3-C4-C5 -64°; C6-C7-C8-O9 121°; C7-C8-O10-H22 -179° | 0.055 |

### C#CC[C@@H]1CC[C@H](C(C)C)C1=O

| conformer | shape | energy above the lowest (eV) |
| --- | --- | --- |
| 1 | C2-C3-C4-C5 -64°; C6-C7-C8-C9 71° | 0.000 |
| 2 | C2-C3-C4-C5 53°; C6-C7-C8-C9 72° | 0.003 |
| 3 | C2-C3-C4-C5 -67°; C6-C7-C8-C9 46° | 0.033 |
| 4 | C2-C3-C4-C5 -64°; C6-C7-C8-C9 171° | 0.044 |
| 5 | C2-C3-C4-C5 53°; C6-C7-C8-C9 172° | 0.046 |

### C#CC[C@@H]1CC[C@@H](C(F)F)C1=O

| conformer | shape | energy above the lowest (eV) |
| --- | --- | --- |
| 1 | C2-C3-C4-C5 56°; C6-C7-C8-F9 53° | 0.000 |
| 2 | C2-C3-C4-C5 -64°; C6-C7-C8-F9 54° | 0.007 |
| 3 | C2-C3-C4-C5 55°; C6-C7-C8-F9 53° | 0.071 |
| 4 | C2-C3-C4-C5 -64°; C6-C7-C8-F9 -66° | 0.078 |
| 5 | C2-C3-C4-C5 56°; C6-C7-C8-F9 -48° | 0.092 |

### C#CC[C@@H]1CC[C@H](C(F)F)C1=O

| conformer | shape | energy above the lowest (eV) |
| --- | --- | --- |
| 1 | C2-C3-C4-C5 -64°; C6-C7-C8-F9 -51° | 0.000 |
| 2 | C2-C3-C4-C5 54°; C6-C7-C8-F9 -48° | 0.025 |
| 3 | C2-C3-C4-C5 53°; C6-C7-C8-F9 -50° | 0.057 |
| 4 | C2-C3-C4-C5 -166°; C6-C7-C8-F9 -50° | 0.086 |
| 5 | C2-C3-C4-C5 55°; C6-C7-C8-F9 61° | 0.093 |

### C#CC[C@@H]1CC[C@@H](C(N)=O)C1=O

| conformer | shape | energy above the lowest (eV) |
| --- | --- | --- |
| 1 | C2-C3-C4-C5 56°; C6-C7-C8-N9 170°; C7-C8-N9-H22 -21°; hydrogen bond N9-H···O12 2.08 Å | 0.000 |
| 2 | C2-C3-C4-C5 -64°; C6-C7-C8-N9 170°; C7-C8-N9-H22 -20°; hydrogen bond N9-H···O12 2.10 Å | 0.009 |

### C#CC[C@@H]1CC[C@H](C(N)=O)C1=O

| conformer | shape | energy above the lowest (eV) |
| --- | --- | --- |
| 1 | C2-C3-C4-C5 57°; C6-C7-C8-N9 -173°; C7-C8-N9-H22 172°; hydrogen bond N9-H···O12 2.20 Å | 0.000 |
| 2 | C2-C3-C4-C5 -65°; C6-C7-C8-N9 -174°; C7-C8-N9-H22 19°; hydrogen bond N9-H···O12 2.17 Å | 0.004 |
| 3 | C2-C3-C4-C5 -67°; C6-C7-C8-N9 -169°; C7-C8-N9-H22 173°; hydrogen bond N9-H···O12 2.07 Å | 0.048 |
| 4 | C2-C3-C4-C5 62°; C6-C7-C8-N9 -170°; C7-C8-N9-H22 172°; hydrogen bond N9-H···O12 2.06 Å | 0.055 |